Electron affinities of radicals (calculated, gas phase, 298.15 K, machine-learned potential, ±0.5 kcal/mol)

radical,anion,electron affinity (kcal/mol)
COC(F)C[CH]C(C)=O,COC(F)C[CH-]C(C)=O,45.4
[CH2]C(=O)CC(F)OC,[CH2-]C(=O)CC(F)OC,47.7
[CH2]C(=O)CCC(F)OC,[CH2-]C(=O)CCC(F)OC,48.4
COC(F)[CH]C(C)=O,COC(F)[CH-]C(C)=O,52.7